Computed acidities of CC(C)(C)Cc1cccc(C(=O)OO)c1 (isolated molecules, 298.15 K, from a machine-learned potential, ±0.03 eV):

ion formed: atom; deprotonation enthalpy (eV)
CC(C)(C)Cc1cccc(C(=O)O[O-])c1: O; 15.366